## Bonds broken and formed (calculated, gas phase, 298.15 K, bond dissociation enthalpies in kcal/mol, from a machine-learned potential, ±0.5 kcal/mol)

Clc1ccc(Br)o1 + [H][H] -> Clc1ccco1 + Br; broken C-Br in Clc1ccc(Br)o1 86.0, H-H in [H][H] 104.1; formed C-H in Clc1ccco1 120.5, Br-H in Br 87.2; ΔH 190.1 - 207.7 = -17.6 kcal/mol

Clc1ccc(Cl)o1 + ClCl -> Cl + Clc1cc(Cl)c(Cl)o1; broken H-C in Clc1ccc(Cl)o1 121.3, Cl-Cl in ClCl 57.8; formed H-Cl in Cl 103.0, C-Cl in Clc1cc(Cl)c(Cl)o1 101.1; ΔH 179.1 - 204.1 = -25.0 kcal/mol

Fc1ccc(C2CC2)o1 + CCl -> C + Fc1ccc(C2CC2Cl)o1; broken H-C in Fc1ccc(C2CC2)o1 109.2, C-Cl in CCl 83.6; formed H-C in C 104.7, C-Cl in Fc1ccc(C2CC2Cl)o1 91.0; ΔH 192.8 - 195.7 = -2.9 kcal/mol

N#Cc1ccc(S)o1 + C -> Cc1ccc(S)o1 + C#N; broken C-C in N#Cc1ccc(S)o1 137.6, C-H in C 104.7; formed C-C in Cc1ccc(S)o1 112.8, C-H in C#N 126.3; ΔH 242.3 - 239.1 = 3.2 kcal/mol

NCc1ccc(Br)o1 + N -> NCN + Brc1ccco1; broken C-C in NCc1ccc(Br)o1 105.6, N-H in N 107.2; formed C-N in NCN 81.9, C-H in Brc1ccco1 120.5; ΔH 212.8 - 202.4 = 10.4 kcal/mol